Calculated conformers (gas phase, atoms numbered as in the SMILES, hydrogens last, from a machine-learned potential, ±0.1 kcal/mol)

C=C/C=C(/C(=O)CO)[Si](C)(C)C:

| conformer | shape | energy above the lowest (kcal/mol) |
| --- | --- | --- |
| 1 | C1-C2-C3-C4 -179°; C3-C4-C5-O6 -134°; C4-C5-C7-O8 -178°; C5-C7-O8-H19 -4°; C3-C4-Si9-C10 -172°; hydrogen bond O8-H···O6 1.99 Å | 0.00 |
| 2 | C1-C2-C3-C4 -47°; C3-C4-C5-O6 -144°; C4-C5-C7-O8 -179°; C5-C7-O8-H19 -3°; C3-C4-Si9-C10 -141°; hydrogen bond O8-H···O6 1.98 Å | 3.47 |
| 3 | C1-C2-C3-C4 180°; C3-C4-C5-O6 -47°; C4-C5-C7-O8 -16°; C5-C7-O8-H19 -65°; C3-C4-Si9-C10 170° | 3.78 |

C=C/C=C(/C(=O)CO)c1ccc(C)cc1:

| conformer | shape | energy above the lowest (kcal/mol) |
| --- | --- | --- |
| 1 | C1-C2-C3-C4 179°; C3-C4-C5-O6 -7°; C4-C5-C7-O8 -177°; C5-C7-O8-H22 -1°; C3-C4-C9-C10 -72°; hydrogen bond O8-H···O6 1.99 Å | 0.00 |
| 2 | C1-C2-C3-C4 180°; C3-C4-C5-O6 0°; C4-C5-C7-O8 180°; C5-C7-O8-H22 0°; C3-C4-C9-C10 -90°; hydrogen bond O8-H···O6 1.99 Å | 0.03 |
| 3 | C1-C2-C3-C4 180°; C3-C4-C5-O6 -2°; C4-C5-C7-O8 -179°; C5-C7-O8-H22 -1°; C3-C4-C9-C10 -88°; hydrogen bond O8-H···O6 1.99 Å | 0.04 |
| 4 | C1-C2-C3-C4 178°; C3-C4-C5-O6 -179°; C4-C5-C7-O8 180°; C5-C7-O8-H22 0°; C3-C4-C9-C10 125°; hydrogen bond O8-H···O6 1.97 Å | 0.56 |
| 5 | C1-C2-C3-C4 178°; C3-C4-C5-O6 -179°; C4-C5-C7-O8 180°; C5-C7-O8-H22 0°; C3-C4-C9-C10 -55°; hydrogen bond O8-H···O6 1.96 Å | 0.59 |

C=C/C=C(\C(=O)CO)c1ccc(C)cc1:

| conformer | shape | energy above the lowest (kcal/mol) |
| --- | --- | --- |
| 1 | C1-C2-C3-C4 180°; C3-C4-C5-O6 -34°; C4-C5-C7-O8 -176°; C5-C7-O8-H22 1°; C3-C4-C9-C10 -46°; hydrogen bond O8-H···O6 1.99 Å | 0.00 |
| 2 | C1-C2-C3-C4 -180°; C3-C4-C5-O6 -32°; C4-C5-C7-O8 -175°; C5-C7-O8-H22 -2°; C3-C4-C9-C10 -48°; hydrogen bond O8-H···O6 1.98 Å | 0.03 |
| 3 | C1-C2-C3-C4 -178°; C3-C4-C5-O6 -107°; C4-C5-C7-O8 180°; C5-C7-O8-H22 -2°; C3-C4-C9-C10 -160°; hydrogen bond O8-H···O6 2.03 Å | 1.81 |
| 4 | C1-C2-C3-C4 -180°; C3-C4-C5-O6 42°; C4-C5-C7-O8 30°; C5-C7-O8-H22 -72°; C3-C4-C9-C10 -138° | 3.09 |
| 5 | C1-C2-C3-C4 -36°; C3-C4-C5-O6 110°; C4-C5-C7-O8 178°; C5-C7-O8-H22 7°; C3-C4-C9-C10 -144°; hydrogen bond O8-H···O6 2.04 Å | 3.22 |

C=C/C=C(/C(=O)CO)c1ccc(Cl)cc1:

| conformer | shape | energy above the lowest (kcal/mol) |
| --- | --- | --- |
| 1 | C1-C2-C3-C4 179°; C3-C4-C5-O6 -7°; C4-C5-C7-O8 -177°; C5-C7-O8-H22 -1°; C3-C4-C9-C10 111°; hydrogen bond O8-H···O6 1.99 Å | 0.00 |
| 2 | C1-C2-C3-C4 180°; C3-C4-C5-O6 -1°; C4-C5-C7-O8 -179°; C5-C7-O8-H22 0°; C3-C4-C9-C10 97°; hydrogen bond O8-H···O6 2.00 Å | 0.03 |
| 3 | C1-C2-C3-C4 178°; C3-C4-C5-O6 -178°; C4-C5-C7-O8 179°; C5-C7-O8-H22 1°; C3-C4-C9-C10 -56°; hydrogen bond O8-H···O6 1.97 Å | 0.17 |
| 4 | C1-C2-C3-C4 -180°; C3-C4-C5-O6 180°; C4-C5-C7-O8 -180°; C5-C7-O8-H22 0°; C3-C4-C9-C10 -91°; hydrogen bond O8-H···O6 1.98 Å | 0.98 |